# Conformers of C[P@@](C[C@@H](CC=O)B(O)O)c1nnsn1, computed (gas phase, atoms numbered as in the SMILES, hydrogens last, from a machine-learned potential, ±0.4 kJ/mol)

conformer,shape,relative energy (kJ/mol)
1,C1-P2-C3-C4 -82°; P2-C3-C4-C5 160°; C3-C4-C5-C6 -71°; C4-C5-C6-O7 -5°; C3-C4-B8-O9 42°,0.00
2,C1-P2-C3-C4 171°; P2-C3-C4-C5 54°; C3-C4-C5-C6 71°; C4-C5-C6-O7 9°; C3-C4-B8-O9 -171°,8.95
3,C1-P2-C3-C4 -165°; P2-C3-C4-C5 -65°; C3-C4-C5-C6 -63°; C4-C5-C6-O7 120°; C3-C4-B8-O9 -147°,20.74
4,C1-P2-C3-C4 -140°; P2-C3-C4-C5 -67°; C3-C4-C5-C6 -168°; C4-C5-C6-O7 -147°; C3-C4-B8-O9 22°,29.08
5,C1-P2-C3-C4 -173°; P2-C3-C4-C5 -76°; C3-C4-C5-C6 73°; C4-C5-C6-O7 -157°; C3-C4-B8-O9 37°,29.09